Computed electron affinities of radicals (gas phase, 298.15 K, from a machine-learned potential, ±3 kJ/mol)

{"radical": "C#C[N]c1cccnc1", "anion": "C#C[N-]c1cccnc1", "electron_affinity_kj_per_mol": 232}
{"radical": "[C]#CNc1ccc(C#CC=C)cc1OC1CSCCCC(N)C1", "anion": "[C-]#CNc1ccc(C#CC=C)cc1OC1CSCCCC(N)C1", "electron_affinity_kj_per_mol": 237}
{"radical": "C#CNS(=O)(=O)[C]1CCCc2cccnc21", "anion": "C#CNS(=O)(=O)[C-]1CCCc2cccnc21", "electron_affinity_kj_per_mol": 237}
{"radical": "C#COC(CC1CC1)C(c1cn[nH]n1)C(C[O])OC", "anion": "C#COC(CC1CC1)C(c1cn[nH]n1)C(C[O-])OC", "electron_affinity_kj_per_mol": 239}
{"radical": "[C]#COCC1CCC1", "anion": "[C-]#COCC1CCC1", "electron_affinity_kj_per_mol": 244}
{"radical": "[C]#CNc1n[nH]c(F)n1", "anion": "[C-]#CNc1n[nH]c(F)n1", "electron_affinity_kj_per_mol": 244}
{"radical": "C#C[N]c1cccc(C(N)=O)c1C=C", "anion": "C#C[N-]c1cccc(C(N)=O)c1C=C", "electron_affinity_kj_per_mol": 246}
{"radical": "[C]#CNc1c[nH]nc1C(B(O)O)c1nnsn1", "anion": "[C-]#CNc1c[nH]nc1C(B(O)O)c1nnsn1", "electron_affinity_kj_per_mol": 247}
{"radical": "[C]#CNc1cccc(C(N)=O)c1C=C", "anion": "[C-]#CNc1cccc(C(N)=O)c1C=C", "electron_affinity_kj_per_mol": 248}
{"radical": "[C]#CNc1cccnc1", "anion": "[C-]#CNc1cccnc1", "electron_affinity_kj_per_mol": 255}
{"radical": "C#C[N]c1ccc(C#CC=C)cc1OC1CSCCCC(N)C1", "anion": "C#C[N-]c1ccc(C#CC=C)cc1OC1CSCCCC(N)C1", "electron_affinity_kj_per_mol": 257}
{"radical": "C#C[N]c1c[nH]nc1C(B(O)O)c1nnsn1", "anion": "C#C[N-]c1c[nH]nc1C(B(O)O)c1nnsn1", "electron_affinity_kj_per_mol": 262}
{"radical": "C#C[N]c1cnn(C(F)(F)F)n1", "anion": "C#C[N-]c1cnn(C(F)(F)F)n1", "electron_affinity_kj_per_mol": 271}
{"radical": "[C]#COC(CC1CC1)C(c1cn[nH]n1)C(CO)OC", "anion": "[C-]#COC(CC1CC1)C(c1cn[nH]n1)C(CO)OC", "electron_affinity_kj_per_mol": 275}
{"radical": "[C]#CNCSc1nc(Sc2cc(C=NO)ncn2)n(C=O)n1", "anion": "[C-]#CNCSc1nc(Sc2cc(C=NO)ncn2)n(C=O)n1", "electron_affinity_kj_per_mol": 277}
{"radical": "C#CNCSc1nc(Sc2cc(C=N[O])ncn2)n(C=O)n1", "anion": "C#CNCSc1nc(Sc2cc(C=N[O-])ncn2)n(C=O)n1", "electron_affinity_kj_per_mol": 280}
{"radical": "C#C[N]c1noc(Cl)n1", "anion": "C#C[N-]c1noc(Cl)n1", "electron_affinity_kj_per_mol": 284}
{"radical": "[C]#CNc1noc(Cl)n1", "anion": "[C-]#CNc1noc(Cl)n1", "electron_affinity_kj_per_mol": 285}
{"radical": "[C]#CNc1cnn(C(F)(F)F)n1", "anion": "[C-]#CNc1cnn(C(F)(F)F)n1", "electron_affinity_kj_per_mol": 285}
{"radical": "[C]#CNS(=O)(=O)C1CCCc2cccnc21", "anion": "[C-]#CNS(=O)(=O)C1CCCc2cccnc21", "electron_affinity_kj_per_mol": 294}
{"radical": "C#CNC1=C[N]N=C1C(B(O)O)c1nnsn1", "anion": "C#CNc1c[n-]nc1C(B(O)O)c1nnsn1", "electron_affinity_kj_per_mol": 295}
{"radical": "C#CNC1=N[N]C(F)=N1", "anion": "C#CNc1n[n-]c(F)n1", "electron_affinity_kj_per_mol": 305}
{"radical": "C#CNc1cccc(C([NH])=O)c1C=C", "anion": "C#CNc1cccc(C([NH-])=O)c1C=C", "electron_affinity_kj_per_mol": 307}
{"radical": "C#C[N]S(=O)(=O)C1CCCc2cccnc21", "anion": "C#C[N-]S(=O)(=O)C1CCCc2cccnc21", "electron_affinity_kj_per_mol": 313}
{"radical": "C#COC(CC1CC1)C(C1=N[N]N=C1)C(CO)OC", "anion": "C#COC(CC1CC1)C(c1cn[n-]n1)C(CO)OC", "electron_affinity_kj_per_mol": 383}
{"radical": "C#CNc1c[nH]nc1C(B([O])O)c1nnsn1", "anion": "C#CNc1c[nH]nc1C(B([O-])O)c1nnsn1", "electron_affinity_kj_per_mol": 413}